**Proton affinities, computed (isolated molecules, 298.15 K, ±0.6 kcal/mol)**

CS(=O)c1ccc([N+](=O)[O-])[nH]1

| ion formed | atom | proton affinity (kcal/mol) |
| --- | --- | --- |
| CS(=[OH+])c1ccc([N+](=O)[O-])[nH]1 | O | 205.0 |

NC(=O)CC(=O)Nc1cccc(C=O)c1

| ion formed | atom | proton affinity (kcal/mol) |
| --- | --- | --- |
| NC(=[OH+])CC(=O)Nc1cccc(C=O)c1 | O | 216.5 |
| NC(=O)CC(=[OH+])Nc1cccc(C=O)c1 | O | 216.5 |
| NC(=O)CC(=O)Nc1cccc(C=[OH+])c1 | O | 206.9 |